Bond strengths, computed (gas phase, 298.15 K, machine-learned potential, ±0.02 eV)

**O=CCC(O)[SiH3]**

| bond | radicals formed | bond dissociation enthalpy (eV) |
| --- | --- | --- |
| O-H | [O]C([SiH3])CC=O + [H] (hydrogen atom) | 4.316 |
| Si-H | O=CCC(O)[SiH2] + [H] (hydrogen atom) | 4.021 |
| C-H | O=C[CH]C(O)[SiH3] + [H] (hydrogen atom) | 3.953 |
| C-H | O=[C]CC(O)[SiH3] + [H] (hydrogen atom) | 3.895 |
| C-O | O=CC[CH][SiH3] + [OH] (hydroxyl radical) | 3.862 |
| C-H | O=CC[C](O)[SiH3] + [H] (hydrogen atom) | 3.862 |
| C-C | [CH]=O (formyl radical) + [CH2]C(O)[SiH3] | 3.606 |
| C-Si | O=CC[CH]O + [SiH3] | 3.333 |
| C-C | [CH2]C=O + O[CH][SiH3] | 3.266 |

**C=CCC#CCCc1ccccc1**

| bond | radicals formed | bond dissociation enthalpy (eV) |
| --- | --- | --- |
| C-C | [C]#CCC=C + [CH2]Cc1ccccc1 | 5.463 |
| C-H | C=CCC#CCCc1[c]cccc1 + [H] (hydrogen atom) | 4.893 |
| C-H | C=CCC#CCCc1cc[c]cc1 + [H] (hydrogen atom) | 4.890 |
| C-H | C=CCC#CCCc1c[c]ccc1 + [H] (hydrogen atom) | 4.881 |
| C-H | [CH]=CCC#CCCc1ccccc1 + [H] (hydrogen atom) | 4.843 |
| C-C | [CH2]C=C (allyl radical) + [C]#CCCc1ccccc1 | 4.788 |
| C-H | C=[C]CC#CCCc1ccccc1 + [H] (hydrogen atom) | 4.722 |
| C-C | [CH2]CC#CCC=C + [c]1ccccc1 (phenyl radical) | 4.530 |
| C-C | [CH]=C (vinyl radical) + [CH2]C#CCCc1ccccc1 | 3.891 |
| C-H | C=CCC#CC[CH]c1ccccc1 + [H] (hydrogen atom) | 3.876 |
| C-H | C=CCC#C[CH]Cc1ccccc1 + [H] (hydrogen atom) | 3.845 |
| C-H | C=C[CH]C#CCCc1ccccc1 + [H] (hydrogen atom) | 3.394 |
| C-C | [CH2]C#CCC=C + [CH2]c1ccccc1 (benzyl radical) | 2.914 |

**CN(C)CC=Cc1cccc(N(C)C)c1**

| bond | radicals formed | bond dissociation enthalpy (eV) |
| --- | --- | --- |
| C-C | [CH]=CCN(C)C + CN(C)c1c[c]ccc1 | 5.058 |
| C-H | CN(C)CC=Cc1[c]ccc(N(C)C)c1 + [H] (hydrogen atom) | 4.941 |
| C-H | CN(C)CC=Cc1c[c]cc(N(C)C)c1 + [H] (hydrogen atom) | 4.864 |
| C-H | CN(C)CC=Cc1cc[c]c(N(C)C)c1 + [H] (hydrogen atom) | 4.829 |
| C-H | CN(C)CC=Cc1[c]c(N(C)C)ccc1 + [H] (hydrogen atom) | 4.806 |
| C-H | CN(C)C[C]=Cc1cccc(N(C)C)c1 + [H] (hydrogen atom) | 4.729 |
| C-H | CN(C)CC=[C]c1cccc(N(C)C)c1 + [H] (hydrogen atom) | 4.527 |
| C-N | CN(C)CC=Cc1c[c]ccc1 + C[N]C | 4.091 |
| C-C | [CH2]N(C)C + [CH]=Cc1cccc(N(C)C)c1 | 4.037 |
| C-H | [CH2]N(C)CC=Cc1cccc(N(C)C)c1 + [H] (hydrogen atom) | 4.011 |
| C-H | [CH2]N(C)c1cccc(C=CCN(C)C)c1 + [H] (hydrogen atom) | 3.905 |
| C-N | [CH3] (methyl radical) + C[N]CC=Cc1cccc(N(C)C)c1 | 3.449 |
| C-H | CN(C)[CH]C=Cc1cccc(N(C)C)c1 + [H] (hydrogen atom) | 3.246 |
| C-N | C[N]c1cccc(C=CCN(C)C)c1 + [CH3] (methyl radical) | 3.021 |
| C-N | C[N]C + [CH2]C=Cc1cccc(N(C)C)c1 | 2.651 |